# Conformers (computed, gas phase, atoms numbered as in the SMILES, hydrogens last, ±0.4 kJ/mol)

## O=C(Nc1ccccc1)N(/C=N\O)c1cncnc1

| conformer | shape | energy above the lowest (kJ/mol) |
| --- | --- | --- |
| 1 | O1-C2-N3-C4 1°; C2-N3-C4-C5 12°; O1-C2-N10-C11 14°; C2-N10-C11-N12 -165°; C11-N12-O13-H27 178° | 0.00 |
| 2 | O1-C2-N3-C4 -16°; C2-N3-C4-C5 17°; O1-C2-N10-C11 164°; C2-N10-C11-N12 -47°; C11-N12-O13-H27 -175° | 7.43 |
| 3 | O1-C2-N3-C4 -3°; C2-N3-C4-C5 169°; O1-C2-N10-C11 154°; C2-N10-C11-N12 151°; C11-N12-O13-H27 180° | 7.87 |
| 4 | O1-C2-N3-C4 144°; C2-N3-C4-C5 162°; O1-C2-N10-C11 149°; C2-N10-C11-N12 154°; C11-N12-O13-H27 -179° | 14.90 |
| 5 | O1-C2-N3-C4 -8°; C2-N3-C4-C5 3°; O1-C2-N10-C11 -27°; C2-N10-C11-N12 -51°; C11-N12-O13-H27 178° | 15.08 |

## O=C(Nc1ccccc1)N1CS[C@@H]2CC[C@@H]21

| conformer | shape | energy above the lowest (kJ/mol) |
| --- | --- | --- |
| 1 | O1-C2-N3-C4 1°; C2-N3-C4-C5 2°; O1-C2-N10-C11 -6° | 0.00 |
| 2 | O1-C2-N3-C4 2°; C2-N3-C4-C5 -7°; O1-C2-N10-C11 -9° | 2.63 |
| 3 | O1-C2-N3-C4 2°; C2-N3-C4-C5 -19°; O1-C2-N10-C11 -8° | 3.08 |
| 4 | O1-C2-N3-C4 2°; C2-N3-C4-C5 179°; O1-C2-N10-C11 175° | 4.03 |
| 5 | O1-C2-N3-C4 0°; C2-N3-C4-C5 172°; O1-C2-N10-C11 173° | 7.05 |

## O=C(Nc1ccccc1)N[C@@H](OCc1cscn1)c1ccco1

| conformer | shape | energy above the lowest (kJ/mol) |
| --- | --- | --- |
| 1 | O1-C2-N3-C4 0°; C2-N3-C4-C5 4°; O1-C2-N10-C11 16°; C2-N10-C11-O12 77°; N10-C11-O12-C13 -174° | 0.00 |
| 2 | O1-C2-N3-C4 -4°; C2-N3-C4-C5 -168°; O1-C2-N10-C11 -6°; C2-N10-C11-O12 107°; N10-C11-O12-C13 -76° | 0.33 |
| 3 | O1-C2-N3-C4 -3°; C2-N3-C4-C5 -166°; O1-C2-N10-C11 -1°; C2-N10-C11-O12 106°; N10-C11-O12-C13 -73° | 2.50 |
| 4 | O1-C2-N3-C4 4°; C2-N3-C4-C5 -5°; O1-C2-N10-C11 19°; C2-N10-C11-O12 80°; N10-C11-O12-C13 39°; hydrogen bond N10-H···N18 2.11 Å | 3.46 |
| 5 | O1-C2-N3-C4 0°; C2-N3-C4-C5 -11°; O1-C2-N10-C11 156°; C2-N10-C11-O12 73°; N10-C11-O12-C13 56°; hydrogen bond N3-H···O12 2.05 Å | 4.62 |

## O=C(Nc1ccccc1)NC1(/C=C/c2ccccc2O)CSC1

| conformer | shape | energy above the lowest (kJ/mol) |
| --- | --- | --- |
| 1 | O1-C2-N3-C4 177°; C2-N3-C4-C5 54°; O1-C2-N10-C11 -14°; C2-N10-C11-C12 57°; N10-C11-C12-C13 -142°; hydrogen bond O20-H···O1 1.99 Å | 0.00 |
| 2 | O1-C2-N3-C4 0°; C2-N3-C4-C5 179°; O1-C2-N10-C11 -152°; C2-N10-C11-C12 -77°; N10-C11-C12-C13 126° | 6.73 |
| 3 | O1-C2-N3-C4 0°; C2-N3-C4-C5 -8°; O1-C2-N10-C11 8°; C2-N10-C11-C12 178°; N10-C11-C12-C13 21° | 9.76 |
| 4 | O1-C2-N3-C4 -1°; C2-N3-C4-C5 -170°; O1-C2-N10-C11 -6°; C2-N10-C11-C12 -180°; N10-C11-C12-C13 91° | 13.51 |
| 5 | O1-C2-N3-C4 -3°; C2-N3-C4-C5 20°; O1-C2-N10-C11 -6°; C2-N10-C11-C12 -179°; N10-C11-C12-C13 85° | 15.30 |

## O=C(Nc1ccccc1)N[C@@]12C[C@@H]1CCCO2

| conformer | shape | energy above the lowest (kJ/mol) |
| --- | --- | --- |
| 1 | O1-C2-N3-C4 2°; C2-N3-C4-C5 -169°; O1-C2-N10-C11 176°; C2-N10-C11-C12 78°; hydrogen bond N3-H···O17 2.29 Å | 0.00 |
| 2 | O1-C2-N3-C4 2°; C2-N3-C4-C5 11°; O1-C2-N10-C11 -164°; C2-N10-C11-C12 71°; hydrogen bond N3-H···O17 2.13 Å | 0.41 |
| 3 | O1-C2-N3-C4 2°; C2-N3-C4-C5 172°; O1-C2-N10-C11 13°; C2-N10-C11-C12 -144° | 0.84 |
| 4 | O1-C2-N3-C4 -2°; C2-N3-C4-C5 -15°; O1-C2-N10-C11 150°; C2-N10-C11-C12 -143°; hydrogen bond N3-H···O17 2.12 Å | 7.34 |

## O=C(Nc1ccccc1)N[C@@]12C[C@H]1CCCO2

| conformer | shape | energy above the lowest (kJ/mol) |
| --- | --- | --- |
| 1 | O1-C2-N3-C4 3°; C2-N3-C4-C5 3°; O1-C2-N10-C11 -150°; C2-N10-C11-C12 83°; N10 on C11 axial; C12 on C11 equatorial; C12 on C13 equatorial; hydrogen bond N3-H···O17 2.05 Å | 0.00 |
| 2 | O1-C2-N3-C4 5°; C2-N3-C4-C5 178°; O1-C2-N10-C11 -151°; C2-N10-C11-C12 81°; N10 on C11 axial; C12 on C11 equatorial; C12 on C13 equatorial; hydrogen bond N3-H···O17 2.07 Å | 0.21 |
| 3 | O1-C2-N3-C4 1°; C2-N3-C4-C5 7°; O1-C2-N10-C11 165°; C2-N10-C11-C12 83° | 2.42 |
| 4 | O1-C2-N3-C4 2°; C2-N3-C4-C5 -176°; O1-C2-N10-C11 -150°; C2-N10-C11-C12 85°; hydrogen bond N3-H···O17 2.02 Å | 3.06 |